## Reaction enthalpies from bond strengths, computed (isolated molecules, 298.15 K, bond dissociation enthalpies in kcal/mol, ±0.5 kcal/mol)

CC(=O)NCC=CCC(N)=O + S -> CS + NC(=O)CC=CCNC=O: ΔH 11.1 kcal/mol
  broken: C-C in CC(=O)NCC=CCC(N)=O 89.6, S-H in S 90.9
  formed: C-S in CS 74.4, C-H in NC(=O)CC=CCNC=O 95.0